**Geometry, computed (gas phase, Å, at the energy minimum)**

40
C13H19N6OP
H 1.740 0.153 0.103
H 0.487 -0.351 2.571
C -0.575 0.905 -2.495
N 4.160 4.113 1.057
C 3.097 2.313 0.103
P -0.365 -0.799 -1.870
H 3.058 5.339 2.255
H -1.836 -3.117 -3.129
H 1.370 -2.620 -0.296
H -0.144 -1.925 3.056
C 0.618 1.802 0.518
O -0.475 2.298 0.719
N 0.804 0.517 0.121
C 1.827 3.736 1.492
H 0.389 1.412 -2.496
C 1.871 2.606 0.703
C -2.489 -2.424 -2.625
C -1.257 -2.642 0.670
H 2.040 -1.683 1.054
N -2.023 -1.313 -2.011
H 0.905 4.038 1.967
H -2.239 -2.169 0.674
H -1.237 -3.394 1.459
C 3.011 4.451 1.641
H 3.221 1.476 -0.572
N -3.795 -2.518 -2.515
H -0.927 0.840 -3.524
C -0.270 -1.103 2.350
H -1.209 0.127 0.208
H -1.128 -3.162 -0.279
H -1.251 -0.656 2.514
N -3.080 -0.641 -1.465
C -0.145 -1.624 0.917
H 1.243 -3.211 1.360
C -0.297 -0.420 -0.039
H -1.290 1.466 -1.897
N 4.199 3.041 0.271
H -5.110 -1.145 -1.512
C 1.207 -2.316 0.739
C -4.104 -1.402 -1.796

Structure: C[P@@]([C@H](NC(=O)c1ccnnc1)C(C)(C)C)n1cncn1

14
C5H7ClO
H -3.219 0.088 -0.123
H 2.646 0.218 -0.966
H 0.093 0.066 -1.316
C 0.000 -0.132 -0.254
H 1.076 -0.932 1.462
O 1.917 -1.675 -0.339
C -1.138 0.129 0.389
Cl -2.734 2.311 0.409
H -1.222 -0.071 1.451
C -2.335 0.700 -0.280
H 3.369 -0.435 0.594
C 2.533 -0.414 -0.093
H -2.173 0.841 -1.344
C 1.186 -0.693 0.410

Structure: ClC/C=C/[C@@H]1CO1

22
C10H7N3O2
H 3.843 3.020 -3.327
N 2.130 1.939 -3.061
H -1.433 0.892 1.696
N 1.355 1.281 -2.203
C 3.246 2.495 -2.595
H -3.698 -2.696 2.335
H -3.105 -0.389 3.003
C 0.888 0.488 0.057
C -1.701 -0.115 1.414
C -1.109 -0.713 0.313
H 3.217 1.752 0.548
O -0.221 -0.008 -0.504
C 1.739 1.219 -0.934
C -1.428 -2.000 -0.083
C -2.366 -2.715 0.653
C 2.922 1.816 -0.490
O 1.204 0.384 1.211
H -0.951 -2.421 -0.956
N 3.698 2.472 -1.336
C -2.969 -2.139 1.765
H -2.627 -3.720 0.353
C -2.636 -0.841 2.141

Structure: O=C(Oc1ccccc1)c1cncnn1